Calculated proton affinities (isolated molecules, 298.15 K, from a machine-learned potential, ±0.02 eV)

CC(C)C1CCN(N(C)C)C1

ion formed: atom | proton affinity (eV)
- CC(C)C1CC[NH+](N(C)C)C1: N | 10.102
- CC(C)C1CCN([NH+](C)C)C1: N | 10.008

CC(C)C1CCN(S(C)(=O)=O)C1

- CC(C)C1CCN(S(C)(=O)=[OH+])C1: O | 8.695